Calculated electron affinities of radicals (isolated molecules, 298.15 K, ±2 kJ/mol)

{"radical": "C[C](C(=O)O)S(C)(=O)=O", "anion": "C[C-](C(=O)O)S(C)(=O)=O", "electron_affinity_kj_per_mol": 299}
{"radical": "CC(C([O])=O)S(C)(=O)=O", "anion": "CC(C(=O)[O-])S(C)(=O)=O", "electron_affinity_kj_per_mol": 403}
{"radical": "[CH2]S(=O)(=O)C(C)C(=O)O", "anion": "[CH2-]S(=O)(=O)C(C)C(=O)O", "electron_affinity_kj_per_mol": 287}
{"radical": "N#Cc1cccc([N]CC=O)c1", "anion": "N#Cc1cccc([N-]CC=O)c1", "electron_affinity_kj_per_mol": 255}
{"radical": "N#Cc1cccc(N[CH]C=O)c1", "anion": "N#Cc1cccc(N[CH-]C=O)c1", "electron_affinity_kj_per_mol": 192}
{"radical": "Cc1ccc([CH]C(=O)C(=O)CN)cc1", "anion": "Cc1ccc([CH-]C(=O)C(=O)CN)cc1", "electron_affinity_kj_per_mol": 243}
{"radical": "Cc1ccc(CC(=O)C(=O)[CH]N)cc1", "anion": "Cc1ccc(CC(=O)C(=O)[CH-]N)cc1", "electron_affinity_kj_per_mol": 168}